Computed effects of one substituent (gas phase, 298.15 K, ±2 kJ/mol):

Addition of methanol to the carbonyl group with CO:

substituent	molecule	product	reaction enthalpy (kJ/mol)
nitro	C#Cc1cccc(C(=O)C[N+](=O)[O-])c1	C#Cc1cccc(C(O)(C[N+](=O)[O-])OC)c1	-56
methoxycarbonyl	C#Cc1cccc(C(=O)CC(=O)OC)c1	C#Cc1cccc(C(O)(CC(=O)OC)OC)c1	-52
methylthio	C#Cc1cccc(C(=O)CSC)c1	C#Cc1cccc(C(O)(CSC)OC)c1	-44
acetamido	C#Cc1cccc(C(=O)CNC(C)=O)c1	C#Cc1cccc(C(O)(CNC(C)=O)OC)c1	-43
hydroxy	C#Cc1cccc(C(=O)CO)c1	C#Cc1cccc(C(O)(CO)OC)c1	-40
ethyl	C#Cc1cccc(C(=O)CCC)c1	C#Cc1cccc(C(O)(CCC)OC)c1	-32
benzyl	C#Cc1cccc(C(=O)CCc2ccccc2)c1	C#Cc1cccc(C(O)(CCc2ccccc2)OC)c1	-32
aminomethyl	C#Cc1cccc(C(=O)CCN)c1	C#Cc1cccc(C(O)(CCN)OC)c1	-29

Bond dissociation enthalpy:

substituent	molecule	product	bond dissociation enthalpy (kJ/mol)
ethynyl	C#CCCCCCC1CC1	C#C[CH]CCCCC1CC1 + [H]	373
formyl	O=CCCCCCC1CC1	O=C[CH]CCCCC1CC1 + [H]	378
acetyl	CC(=O)CCCCCC1CC1	CC(=O)[CH]CCCCC1CC1 + [H]	384
amino	NCCCCCC1CC1	N[CH]CCCCC1CC1 + [H]	385
cyano	N#CCCCCCC1CC1	N#C[CH]CCCCC1CC1 + [H]	388
mercapto	SCCCCCC1CC1	S[CH]CCCCC1CC1 + [H]	392
chloro	ClCCCCCC1CC1	Cl[CH]CCCCC1CC1 + [H]	408
acetoxy	CC(=O)OCCCCCC1CC1	CC(=O)O[CH]CCCCC1CC1 + [H]	410

substituent	molecule	product	bond dissociation enthalpy (kJ/mol)
dimethylamino	CN(C)c1cccc(N)c1	CN(C)c1[c]c(N)ccc1 + [H]	468
acetyl	CC(=O)c1cccc(N)c1	CC(=O)c1[c]c(N)ccc1 + [H]	473
ethyl	CCc1cccc(N)c1	CCc1[c]c(N)ccc1 + [H]	473
aminomethyl	NCc1cccc(N)c1	NCc1[c]c(N)ccc1 + [H]	473
methoxy	COc1cccc(N)c1	COc1[c]c(N)ccc1 + [H]	475
chloromethyl	Nc1cccc(CCl)c1	Nc1[c]c(CCl)ccc1 + [H]	476
amino	Nc1cccc(N)c1	Nc1[c]c(N)ccc1 + [H]	477
methoxycarbonyl	COC(=O)c1cccc(N)c1	COC(=O)c1[c]c(N)ccc1 + [H]	479